# Conformers of CP(C)N[C@@H](C#N)c1cc(/C=N/O)c(F)[nH]1, calculated (isolated molecules, atoms numbered as in the SMILES, hydrogens last, machine-learned potential, ±0.1 kcal/mol)

conformer  shape                                                                                            energy above the lowest (kcal/mol)
1          C1-P2-N4-C5 -36°; P2-N4-C5-C6 82°; N4-C5-C8-C9 -141°; C9-C10-C11-N12 -1°; C11-N12-O13-H27 180°   0.00
2          C1-P2-N4-C5 161°; P2-N4-C5-C6 74°; N4-C5-C8-C9 31°; C9-C10-C11-N12 -1°; C11-N12-O13-H27 -180°    0.30
3          C1-P2-N4-C5 164°; P2-N4-C5-C6 75°; N4-C5-C8-C9 32°; C9-C10-C11-N12 -1°; C11-N12-O13-H27 180°     0.30
4          C1-P2-N4-C5 -157°; P2-N4-C5-C6 -55°; N4-C5-C8-C9 119°; C9-C10-C11-N12 0°; C11-N12-O13-H27 -180°  0.46